Bond lengths and angles, calculated (gas phase, atoms numbered as in the SMILES, hydrogens last)

**C=Cc1cccc(NC(=O)CC(C)=O)c1**

bond	length (Å)
C1=C2	1.337
C2-C3	1.469
C3:C4	1.394
C4:C5	1.391
C5:C6	1.384
C6:C7	1.400
C7-N8	1.406
N8-C9	1.355
C9=O10	1.218
C9-C11	1.527
C11-C12	1.515
C12-C13	1.501
C12=O14	1.215
C7:C15	1.390
C15:C3	1.400

angle	value (degrees)
C1-C2-C3	126.4
C2-C3-C4	118.9
C2-C3-C15	121.6
C4-C3-C15	119.5
C3-C4-C5	120.3
C4-C5-C6	120.2
C5-C6-C7	119.8
C6-C7-N8	116.5
C6-C7-C15	120.1
N8-C7-C15	123.4
C7-N8-C9	128.2
N8-C9-O10	125.8
N8-C9-C11	115.2
O10-C9-C11	119.1

**C#CCc1ccc(Cc2ccccc2)cc1**

bond	length (Å)
C1#C2	1.205
C2-C3	1.460
C3-C4	1.515
C4:C5	1.397
C5:C6	1.385
C6:C7	1.398
C7-C8	1.508
C8-C9	1.511
C9:C10	1.392
C10:C11	1.393
C11:C12	1.389
C12:C13	1.393
C13:C14	1.388
C7:C15	1.389
C15:C16	1.395
C16:C4	1.388
C14:C9	1.396

angle	value (degrees)
C1-C2-C3	179.6
C2-C3-C4	114.7
C3-C4-C5	118.7
C3-C4-C16	122.7
C5-C4-C16	118.6
C4-C5-C6	120.8
C5-C6-C7	120.7
C6-C7-C8	120.3
C6-C7-C15	118.3
C8-C7-C15	121.4
C7-C8-C9	113.1
C8-C9-C10	120.9
C8-C9-C14	120.4
C10-C9-C14	118.7

**COc1ccc(C(F)(F)F)s1**

bond	length (Å)
C1-O2	1.422
O2-C3	1.342
C3:C4	1.368
C4:C5	1.424
C5:C6	1.360
C6-C7	1.485
C7-F8	1.341
C7-F9	1.341
C7-F10	1.335
C6:S11	1.725
S11:C3	1.727

angle	value (degrees)
C1-O2-C3	114.5
O2-C3-C4	130.8
O2-C3-S11	116.2
C4-C3-S11	113.0
C3-C4-C5	111.3
C4-C5-C6	113.0
C5-C6-C7	126.8
C5-C6-S11	112.3
C7-C6-S11	120.9
C6-C7-F8	112.3
C6-C7-F9	112.3
C6-C7-F10	110.8
F8-C7-F9	106.2
F8-C7-F10	107.4